Calculated heats of reaction (isolated molecules, 298.15 K, ±3 kJ/mol)

reaction: type | reaction enthalpy (kJ/mol)
FCC1=CCCC1OC(F)(F)F + hydrogen bromide (Br) = FCC1C(Br)CCC1OC(F)(F)F: addition of hydrogen bromide to the C=C bond | -60.9
FCC1=CCCC1OC(F)(F)F + hydrogen ([H][H]) = FCC1CCCC1OC(F)(F)F: hydrogenation of the C=C bond | -111.1
FCC1=CCCC1OC(F)(F)F + water (O) = OC1CCC(OC(F)(F)F)C1CF: addition of water to the C=C bond | -35.6
FCC1=CCCC1OC(F)(F)F + hydrogen chloride (Cl) = FCC1C(Cl)CCC1OC(F)(F)F: addition of hydrogen chloride to the C=C bond | -56.3
FCC1=CCCC1OC(F)(F)F + chlorine (ClCl) = FCC1=CC(Cl)CC1OC(F)(F)F + hydrogen chloride (Cl): chlorination of a saturated carbon | -121.9
FCC1=CCCC1OC(F)(F)F + water (O) = OC1(CF)CCCC1OC(F)(F)F: addition of water to the C=C bond | -46.0
FCC1=CCCC1OC(F)(F)F + bromine (BrBr) = FCC1(Br)C(Br)CCC1OC(F)(F)F: addition of bromine to the C=C bond | -103.2
FCC1=CCCC1OC(F)(F)F + hydrogen chloride (Cl) = FCC1(Cl)CCCC1OC(F)(F)F: addition of hydrogen chloride to the C=C bond | -53.4
FCC1=CCCC1[SiH3] + water (O) = OC1CCC([SiH3])C1CF: addition of water to the C=C bond | -35.9
FCC1=CCCC1[SiH3] + hydrogen bromide (Br) = FCC1(Br)CCCC1[SiH3]: addition of hydrogen bromide to the C=C bond | -70.3
FCC1=CCCC1[SiH3] + bromine (BrBr) = FCC1(Br)C([SiH3])CCC1Br: addition of bromine to the C=C bond | -117.3
FCC1=CCCC1[SiH3] + chlorine (ClCl) = FCC1=CC(Cl)CC1[SiH3] + hydrogen chloride (Cl): chlorination of a saturated carbon | -131.3
FCC1=CCCC1[SiH3] + hydrogen chloride (Cl) = FCC1(Cl)CCCC1[SiH3]: addition of hydrogen chloride to the C=C bond | -62.6
FCC1=CCCC1[SiH3] + hydrogen ([H][H]) = FCC1CCCC1[SiH3]: hydrogenation of the C=C bond | -111.2
FCC1=CCCC1[SiH3] + water (O) = OC1(CF)CCCC1[SiH3]: addition of water to the C=C bond | -50.9
FCC1=CCCC1[SiH3] + hydrogen chloride (Cl) = FCC1C([SiH3])CCC1Cl: addition of hydrogen chloride to the C=C bond | -57.8
FCC1CCC=C1C(F)F + hydrogen chloride (Cl) = FCC1CCCC1(Cl)C(F)F: addition of hydrogen chloride to the C=C bond | -58.5
FCC1CCC=C1C(F)F + hydrogen bromide (Br) = FCC1CCCC1(Br)C(F)F: addition of hydrogen bromide to the C=C bond | -65.1
FCC1CCC=C1C(F)F + hydrogen ([H][H]) = FCC1CCCC1C(F)F: hydrogenation of the C=C bond | -118.5
FCC1CCC=C1C(F)F + hydrogen chloride (Cl) = FCC1CCC(Cl)C1C(F)F: addition of hydrogen chloride to the C=C bond | -62.8
FCC1CCC=C1C(F)F + water (O) = OC1CCC(CF)C1C(F)F: addition of water to the C=C bond | -44.6
FCC1CCC=C1C(F)F + methane (C) = CC1=CCCC1CF + FCF: exchange of groups with methane | 26.6
FCC1CCC=C1C(F)F + water (O) = OC1(C(F)F)CCCC1CF: addition of water to the C=C bond | -49.2
FCC1CCC=C1C(F)F + hydrogen bromide (Br) = FCC1CCC(Br)C1C(F)F: addition of hydrogen bromide to the C=C bond | -71.4
Fc1ccc(C2=CCCC2Br)cc1 + nitric acid (O[N+](=O)[O-]) = O=[N+]([O-])c1cc(C2=CCCC2Br)ccc1F + water (O): nitration of the aromatic ring with nitric acid | -99.9
Fc1ccc(C2=CCCC2Br)cc1 + bromine (BrBr) = Fc1ccc(C2(Br)C(Br)CCC2Br)cc1: addition of bromine to the C=C bond | -86.5
Fc1ccc(C2=CCCC2Br)cc1 + nitric acid (O[N+](=O)[O-]) = O=[N+]([O-])c1cc(F)ccc1C1=CCCC1Br + water (O): nitration of the aromatic ring with nitric acid | -109.9
Fc1ccc(C2=CCCC2Br)cc1 = Fc1ccc(C2=CCC=C2)cc1 + hydrogen bromide (Br): loss of hydrogen bromide | 56.7
Fc1ccc(C2=CCCC2Br)cc1 + chlorine (ClCl) = Fc1ccc(C2=CCCC2Br)cc1Cl + hydrogen chloride (Cl): chlorination of the aromatic ring | -113.8
Fc1ccc(C2=CCCC2Br)cc1 + hydrogen chloride (Cl) = Fc1ccc(C2=CCCC2Cl)cc1 + hydrogen bromide (Br): exchange of bromine for chlorine | 8.6
Fc1ccc(C2=CCCC2Br)cc1 + hydrogen chloride (Cl) = Fc1ccc(C2(Cl)CCCC2Br)cc1: addition of hydrogen chloride to the C=C bond | -37.3
Fc1ccc(C2=CCCC2Br)cc1 + hydrogen bromide (Br) = Fc1ccc(C2C(Br)CCC2Br)cc1: addition of hydrogen bromide to the C=C bond | -43.5